Calculated electron affinities of radicals (gas phase, 298.15 K, machine-learned potential, ±0.02 eV):

| radical | anion | electron affinity (eV) |
| --- | --- | --- |
| CCC([NH])CC(C)=O | CCC([NH-])CC(C)=O | 1.311 |
| [NH]c1ccc(Cl)s1 | [NH-]c1ccc(Cl)s1 | 1.687 |
| [CH2]C(=O)OCC1CC1 | [CH2-]C(=O)OCC1CC1 | 1.764 |
| C=CC[C](C)S(C)(=O)=O | C=CC[C-](C)S(C)(=O)=O | 1.874 |
| C[C](C=O)c1cccs1 | C[C-](C=O)c1cccs1 | 1.939 |
| CCC(N)[CH]C(C)=O | CCC(N)[CH-]C(C)=O | 1.966 |
| [CH2]C(=O)CC(N)CC | [CH2-]C(=O)CC(N)CC | 1.976 |
| N#CCOC(=O)[C](O)S | N#CCOC(=O)[C-](O)S | 2.023 |
| N#C[CH]OC(=O)C(O)S | N#C[CH-]OC(=O)C(O)S | 2.146 |
| [CH2]S(=O)(=O)C(C)CC=C | C=CCC(C)S([CH2-])(=O)=O | 2.325 |
| [CH2]C(=O)CC(C)(C)C#N | [CH2-]C(=O)CC(C)(C)C#N | 2.343 |
| CC(=O)[CH]C(C)(C)C#N | CC(=O)[CH-]C(C)(C)C#N | 2.400 |
| [C]#CCC(C)N(C)C | [C-]#CCC(C)N(C)C | 2.939 |
| CC#CC([O])(O)CCF | CC#CC([O-])(O)CCF | 3.018 |
| N#CCOC(=O)C(O)[S] | N#CCOC(=O)C(O)[S-] | 3.134 |
| COCC(=O)[CH]C(=O)O | COCC(=O)[CH-]C(=O)O | 3.279 |
| COCC(=O)CC([O])=O | COCC(=O)CC(=O)[O-] | 3.884 |